Proton affinities (calculated, isolated molecules, 298.15 K, from a machine-learned potential, ±2 kJ/mol):

COC(=O)C=CC#N:

ion formed: atom | proton affinity (kJ/mol)
COC(=[OH+])C=CC#N: O | 801
COC(=O)C=CC#[NH+]: N | 801
C[OH+]C(=O)C=CC#N: O | 719

COC(=O)C=CC(=O)OC:

COC(=O)C=CC(=[OH+])OC: O | 891
COC(=O)C=CC(=O)[OH+]C: O | 737